Vibrations (calculated, gas phase, harmonic)

**CNc1cnnc(C(=O)[C@@]2(OC)CC[C@@H]3CCS[C@@H]3C2)c1, C15H21N3O2S**

Frequencies (harmonic, cm-1): 15, 44, 62, 82, 105, 116, 127, 129, 138, 152, 180, 204, 210, 231, 238, 250, 270, 292, 324, 340, 362, 371, 392, 428, 451, 453, 479, 514, 532, 568, 600, 613, 617, 659, 704, 709, 728, 737, 780, 820, 837, 861, 875, 898, 925, 942, 948, 955, 963, 1001, 1022, 1025, 1050, 1068, 1078, 1090, 1099, 1100, 1118, 1135, 1155, 1158, 1180, 1182, 1190, 1196, 1210, 1233, 1243, 1261, 1276, 1282, 1292, 1305, 1338, 1342, 1350, 1354, 1363, 1378, 1397, 1407, 1414, 1459, 1474, 1482, 1486, 1487, 1488, 1493, 1497, 1501, 1506, 1516, 1520, 1544, 1602, 1639, 1741, 3022, 3024, 3032, 3040, 3042, 3047, 3055, 3057, 3067, 3089, 3092, 3096, 3104, 3112, 3118, 3124, 3137, 3151, 3162, 3228, 3652
Zero-point energy: 9.572 eV
Entropy at 298.15 K (vibrations below 60 cm^-1 counted as 60): 603.4 J/(mol K)
Rotational constants (GHz): 0.684, 0.149, 0.135

**CNc1cnnc(C(=O)[C@@]2(OC)CC[C@@H]3CCS[C@H]3C2)c1, C15H21N3O2S**

Frequencies (harmonic, cm-1): 16, 43, 56, 77, 86, 115, 126, 141, 162, 173, 178, 190, 197, 236, 249, 252, 274, 280, 312, 357, 370, 376, 401, 416, 435, 460, 472, 497, 522, 538, 569, 582, 599, 685, 698, 720, 740, 772, 782, 832, 839, 858, 884, 899, 926, 931, 941, 971, 990, 998, 1015, 1032, 1054, 1076, 1090, 1094, 1113, 1124, 1133, 1142, 1146, 1158, 1180, 1185, 1190, 1193, 1207, 1220, 1242, 1253, 1268, 1278, 1287, 1298, 1324, 1327, 1354, 1357, 1365, 1388, 1401, 1404, 1410, 1454, 1478, 1479, 1484, 1489, 1496, 1498, 1500, 1505, 1510, 1517, 1520, 1540, 1597, 1643, 1741, 2997, 3017, 3021, 3036, 3038, 3050, 3055, 3056, 3068, 3084, 3091, 3091, 3095, 3120, 3125, 3126, 3140, 3151, 3200, 3202, 3649
Zero-point energy: 9.571 eV
Entropy at 298.15 K (vibrations below 60 cm^-1 counted as 60): 605.2 J/(mol K)
Rotational constants (GHz): 0.538, 0.152, 0.135

**CNc1cnnc(C(=O)[C@@]2(OC)CC[C@H]3CCS[C@@H]3C2)c1, C15H21N3O2S**

Frequencies (harmonic, cm-1): 13, 29, 68, 72, 98, 102, 107, 123, 144, 155, 176, 186, 208, 227, 232, 252, 277, 296, 312, 343, 358, 366, 396, 419, 438, 452, 468, 505, 519, 547, 558, 589, 602, 620, 697, 712, 743, 778, 788, 815, 845, 860, 888, 893, 922, 930, 961, 982, 984, 1010, 1019, 1027, 1051, 1070, 1093, 1097, 1112, 1124, 1130, 1139, 1157, 1158, 1180, 1184, 1190, 1196, 1213, 1216, 1242, 1260, 1269, 1290, 1294, 1303, 1322, 1330, 1347, 1351, 1365, 1383, 1396, 1401, 1405, 1457, 1477, 1485, 1486, 1490, 1497, 1500, 1502, 1506, 1508, 1515, 1520, 1542, 1601, 1639, 1732, 2992, 3001, 3011, 3017, 3032, 3037, 3042, 3054, 3067, 3069, 3090, 3090, 3093, 3103, 3125, 3139, 3146, 3150, 3162, 3224, 3649
Zero-point energy: 9.554 eV
Entropy at 298.15 K (vibrations below 60 cm^-1 counted as 60): 609.5 J/(mol K)
Rotational constants (GHz): 0.513, 0.161, 0.150

**CNc1cnnc(C(=O)[C@@]2(OC)CC[C@H]3CCS[C@H]3C2)c1, C15H21N3O2S**

Frequencies (harmonic, cm-1): 16, 41, 53, 85, 102, 115, 124, 135, 147, 153, 179, 189, 198, 228, 234, 256, 284, 291, 325, 346, 358, 385, 399, 405, 435, 452, 488, 504, 534, 556, 576, 604, 628, 687, 701, 719, 738, 764, 782, 814, 836, 850, 886, 899, 926, 928, 954, 958, 967, 997, 1015, 1023, 1036, 1072, 1084, 1096, 1100, 1117, 1122, 1132, 1146, 1158, 1172, 1179, 1190, 1196, 1210, 1226, 1241, 1256, 1270, 1277, 1292, 1300, 1325, 1340, 1350, 1362, 1373, 1384, 1388, 1397, 1409, 1459, 1477, 1486, 1487, 1490, 1495, 1497, 1500, 1509, 1511, 1516, 1520, 1544, 1601, 1639, 1741, 3019, 3021, 3024, 3042, 3047, 3056, 3059, 3066, 3082, 3090, 3092, 3095, 3096, 3126, 3127, 3136, 3140, 3151, 3162, 3228, 3653
Zero-point energy: 9.575 eV
Entropy at 298.15 K (vibrations below 60 cm^-1 counted as 60): 604.0 J/(mol K)
Rotational constants (GHz): 0.495, 0.173, 0.148

**CNc1cnnc(C(C)=O)c1C(F)(F)C[C@@H]1NCCO1, C12H16F2N4O2**

Frequencies (harmonic, cm-1): 41, 47, 56, 63, 73, 98, 110, 135, 139, 156, 170, 188, 193, 214, 248, 253, 285, 294, 301, 327, 360, 394, 435, 508, 533, 543, 564, 577, 624, 634, 663, 666, 688, 710, 732, 801, 806, 830, 869, 903, 915, 919, 951, 988, 995, 1001, 1040, 1053, 1070, 1083, 1089, 1105, 1130, 1154, 1163, 1173, 1175, 1193, 1226, 1237, 1250, 1251, 1286, 1322, 1341, 1350, 1364, 1367, 1391, 1394, 1421, 1434, 1469, 1473, 1476, 1476, 1490, 1496, 1501, 1514, 1518, 1537, 1540, 1607, 1655, 1766, 2986, 3017, 3045, 3049, 3066, 3068, 3080, 3111, 3127, 3138, 3143, 3146, 3170, 3206, 3459, 3499
Zero-point energy: 7.804 eV
Entropy at 298.15 K (vibrations below 60 cm^-1 counted as 60): 595.0 J/(mol K)
Rotational constants (GHz): 0.487, 0.283, 0.221

**CNc1cnnc(C(F)(F)F)n1, C5H5F3N4**

Frequencies (harmonic, cm-1): 24, 74, 112, 124, 131, 194, 238, 310, 341, 351, 401, 451, 471, 548, 578, 638, 696, 718, 764, 815, 910, 952, 996, 1068, 1103, 1162, 1163, 1196, 1225, 1268, 1269, 1367, 1426, 1460, 1482, 1489, 1519, 1565, 1599, 1641, 3055, 3125, 3162, 3174, 3678
Zero-point energy: 3.102 eV
Entropy at 298.15 K (vibrations below 60 cm^-1 counted as 60): 432.7 J/(mol K)
Rotational constants (GHz): 1.557, 0.691, 0.524